# Heats of reaction, computed (isolated molecules, 298.15 K, ±0.04 eV)

| reaction | type | heat of reaction (eV) |
| --- | --- | --- |
| CC(=O)NC1CCC2CCCCNC21 + chlorine (ClCl) = CC(=O)NC1(Cl)CCC2CCCCNC21 + hydrogen chloride (Cl) | chlorination of a saturated carbon | -1.360 |
| CC(=O)NC1CCC2CCCCNC21 + chlorine (ClCl) = O=C(CCl)NC1CCC2CCCCNC21 + hydrogen chloride (Cl) | chlorination of a saturated carbon | -1.178 |